Effects of one substituent, calculated (isolated molecules, 298.15 K, machine-learned potential, ±2 kJ/mol):

**Bond dissociation enthalpy**

| substituent | molecule | product | bond dissociation enthalpy (kJ/mol) |
| --- | --- | --- | --- |
| propynyl | CC#CC(CN)C(=O)O | CC#C[C](CN)C(=O)O + [H] | 345 |
| mercapto | NCC(S)C(=O)O | NC[C](S)C(=O)O + [H] | 354 |
| methylthio | CSC(CN)C(=O)O | CS[C](CN)C(=O)O + [H] | 363 |
| 4-cyanophenyl | N#Cc1ccc(C(CN)C(=O)O)cc1 | N#Cc1ccc([C](CN)C(=O)O)cc1 + [H] | 364 |
| cyanomethyl | N#CCC(CN)C(=O)O | N#CC[C](CN)C(=O)O + [H] | 390 |
| H | NCCC(=O)O | NC[CH]C(=O)O + [H] | 400 |

**Deprotonation enthalpy**

| substituent | molecule | product | deprotonation enthalpy (kJ/mol) |
| --- | --- | --- | --- |
| nitro | CN(C[N+](=O)[O-])C(=O)CCN | CN([CH-][N+](=O)[O-])C(=O)CCN | 1448 |
| formyl | CN(CC=O)C(=O)CCN | CN([CH-]C=O)C(=O)CCN | 1466 |
| acetyl | CC(=O)CN(C)C(=O)CCN | CC(=O)[CH-]N(C)C(=O)CCN | 1475 |
| carboxy | CN(CC(=O)O)C(=O)CCN | CN([CH-]C(=O)O)C(=O)CCN | 1492 |
| cyano | CN(CC#N)C(=O)CCN | CN([CH-]C#N)C(=O)CCN | 1494 |
| methylsulfonyl | CN(CS(C)(=O)=O)C(=O)CCN | CN([CH-]S(C)(=O)=O)C(=O)CCN | 1496 |
| methoxycarbonyl | COC(=O)CN(C)C(=O)CCN | COC(=O)[CH-]N(C)C(=O)CCN | 1497 |
| carbamoyl | CN(CC(N)=O)C(=O)CCN | CN([CH-]C(N)=O)C(=O)CCN | 1514 |

**Proton affinity**

| substituent | molecule | product | proton affinity (kJ/mol) |
| --- | --- | --- | --- |
| nitro | O=C(CCO)CC(=O)[N+](=O)[O-] | O=C(CC(=[OH+])CCO)[N+](=O)[O-] | 818 |
| difluoromethyl | O=C(CCO)CC(=O)C(F)F | O=C(CC(=[OH+])CCO)C(F)F | 847 |
| H | O=CCC(=O)CCO | O=CCC(=[OH+])CCO | 856 |
| methoxycarbonyl | COC(=O)C(=O)CC(=O)CCO | COC(=O)C(=O)CC(=[OH+])CCO | 861 |
| hydroxy | O=C(O)CC(=O)CCO | O=C(O)CC(=[OH+])CCO | 866 |
| methoxy | COC(=O)CC(=O)CCO | COC(=O)CC(=[OH+])CCO | 885 |
| carbamoyl | NC(=O)C(=O)CC(=O)CCO | NC(=O)C(=O)CC(=[OH+])CCO | 890 |